**Calculated electron affinities of radicals (gas phase, 298.15 K, machine-learned potential, ±0.03 eV)**

{"radical": "[CH2]S(=O)(=O)c1ccc2cccc(C(=O)OC)c2c1", "anion": "[CH2-]S(=O)(=O)c1ccc2cccc(C(=O)OC)c2c1", "electron_affinity_ev": 2.510}